Computed effects of one substituent (isolated molecules):

Length of the C-C bond:

substituent	molecule	length of the C-C bond (Å)
cyano	N#Cc1cccc(NC(=O)CC2CC2)c1	1.521
methylsulfonyl	CS(=O)(=O)c1cccc(NC(=O)CC2CC2)c1	1.521
nitro	O=C(CC1CC1)Nc1cccc([N+](=O)[O-])c1	1.521
carbamoyl	NC(=O)c1cccc(NC(=O)CC2CC2)c1	1.521
carboxy	O=C(CC1CC1)Nc1cccc(C(=O)O)c1	1.521
mercapto	O=C(CC1CC1)Nc1cccc(S)c1	1.521
fluoro	O=C(CC1CC1)Nc1cccc(F)c1	1.521
acetoxy	CC(=O)Oc1cccc(NC(=O)CC2CC2)c1	1.521
chloro	O=C(CC1CC1)Nc1cccc(Cl)c1	1.521
trifluoromethyl	O=C(CC1CC1)Nc1cccc(C(F)(F)F)c1	1.521
bromo	O=C(CC1CC1)Nc1cccc(Br)c1	1.521
ethynyl	C#Cc1cccc(NC(=O)CC2CC2)c1	1.521
vinyl	C=Cc1cccc(NC(=O)CC2CC2)c1	1.521
isopropyl	CC(C)c1cccc(NC(=O)CC2CC2)c1	1.522
acetyl	CC(=O)c1cccc(NC(=O)CC2CC2)c1	1.522
acetamido	CC(=O)Nc1cccc(NC(=O)CC2CC2)c1	1.522
hydroxy	O=C(CC1CC1)Nc1cccc(O)c1	1.522
methoxy	COc1cccc(NC(=O)CC2CC2)c1	1.522
tert-butyl	CC(C)(C)c1cccc(NC(=O)CC2CC2)c1	1.522
methyl	Cc1cccc(NC(=O)CC2CC2)c1	1.523

Length of the C:C bond:

substituent	molecule	length of the C:C bond (Å)
dimethylamino	CN(C)c1nc(Br)c[nH]1	1.358
hydroxy	Oc1nc(Br)c[nH]1	1.359
amino	Nc1nc(Br)c[nH]1	1.359
fluoro	Fc1nc(Br)c[nH]1	1.361
methylthio	CSc1nc(Br)c[nH]1	1.362
mercapto	Sc1nc(Br)c[nH]1	1.362
acetoxy	CC(=O)Oc1nc(Br)c[nH]1	1.363
tert-butyl	CC(C)(C)c1nc(Br)c[nH]1	1.363
methyl	Cc1nc(Br)c[nH]1	1.363
cyclopropyl	Brc1c[nH]c(C2CC2)n1	1.363
acetamido	CC(=O)Nc1nc(Br)c[nH]1	1.364
isopropyl	CC(C)c1nc(Br)c[nH]1	1.364
chloro	Clc1nc(Br)c[nH]1	1.364
bromo	Brc1c[nH]c(Br)n1	1.365
H	Brc1c[nH]cn1	1.366
trifluoromethyl	FC(F)(F)c1nc(Br)c[nH]1	1.370
carbamoyl	NC(=O)c1nc(Br)c[nH]1	1.373
carboxy	O=C(O)c1nc(Br)c[nH]1	1.373
nitro	O=[N+]([O-])c1nc(Br)c[nH]1	1.375
formyl	O=Cc1nc(Br)c[nH]1	1.376

Length of the C=N bond:

substituent	molecule	length of the C=N bond (Å)
trifluoromethoxy	FC(F)(F)OC1=NOCC1	1.270
nitro	O=[N+]([O-])C1=NOCC1	1.274
H	C1=NOCC1	1.276
methyl	CC1=NOCC1	1.278
2-hydroxyethyl	OCCC1=NOCC1	1.278
isopropyl	CC(C)C1=NOCC1	1.278
tert-butyl	CC(C)(C)C1=NOCC1	1.278
chloromethyl	ClCC1=NOCC1	1.279
carbamoyl	NC(=O)C1=NOCC1	1.279
carboxy	O=C(O)C1=NOCC1	1.280
methylthio	CSC1=NOCC1	1.281
4-chlorophenyl	Clc1ccc(C2=NOCC2)cc1	1.283
4-pyridyl	c1cc(C2=NOCC2)ccn1	1.283
4-methoxyphenyl	COc1ccc(C2=NOCC2)cc1	1.284
silyl	[SiH3]C1=NOCC1	1.284
4-aminophenyl	Nc1ccc(C2=NOCC2)cc1	1.284
formyl	O=CC1=NOCC1	1.284
dimethylamino	CN(C)C1=NOCC1	1.286
vinyl	C=CC1=NOCC1	1.286
propynyl	CC#CC1=NOCC1	1.287